## Electron affinities of radicals, computed (isolated molecules, 298.15 K, ±0.02 eV)

radical: anion; electron affinity (eV)
- FCN1CCCC([S])C1: FCN1CCCC([S-])C1; 2.302
- C=C(C=C[S])c1cccs1: C=C(C=C[S-])c1cccs1; 2.364
- CC(C)(C)C1=C[N]C(Cl)=N1: CC(C)(C)c1c[n-]c(Cl)n1; 2.840
- O=Cc1ccc2c(c1)[N]C=C2C(F)(F)F: O=Cc1ccc2c(C(F)(F)F)c[n-]c2c1; 3.617
- O=[N+]([O-])C1=Nc2ccc([N+](=O)[O-])cc2[N]1: O=[N+]([O-])c1ccc2nc([N+](=O)[O-])[n-]c2c1; 4.694